Bond strengths (calculated, gas phase, 298.15 K, ±0.6 kcal/mol)

COC(=O)c1cccc2ccc(C#N)cc12:

{"bond": "C-C", "radicals_formed": "COC(=O)c1cccc2cc[c]cc12 + [C]#N", "bond_dissociation_enthalpy_kcal_per_mol": 133.5}
{"bond": "C-H", "radicals_formed": "COC(=O)c1cccc2c[c]c(C#N)cc12 + [H]", "bond_dissociation_enthalpy_kcal_per_mol": 114.7}
{"bond": "C-H", "radicals_formed": "COC(=O)c1cccc2ccc(C#N)[c]c12 + [H]", "bond_dissociation_enthalpy_kcal_per_mol": 113.9}
{"bond": "C-H", "radicals_formed": "COC(=O)c1cccc2[c]cc(C#N)cc12 + [H]", "bond_dissociation_enthalpy_kcal_per_mol": 113.7}
{"bond": "C-H", "radicals_formed": "COC(=O)c1cc[c]c2ccc(C#N)cc12 + [H]", "bond_dissociation_enthalpy_kcal_per_mol": 113.4}
{"bond": "C-H", "radicals_formed": "COC(=O)c1c[c]cc2ccc(C#N)cc12 + [H]", "bond_dissociation_enthalpy_kcal_per_mol": 113.3}
{"bond": "C-H", "radicals_formed": "COC(=O)c1[c]ccc2ccc(C#N)cc12 + [H]", "bond_dissociation_enthalpy_kcal_per_mol": 113.3}
{"bond": "C-C", "radicals_formed": "CO[C]=O + N#Cc1ccc2ccc[c]c2c1", "bond_dissociation_enthalpy_kcal_per_mol": 105.5}
{"bond": "C-H", "radicals_formed": "[CH2]OC(=O)c1cccc2ccc(C#N)cc12 + [H]", "bond_dissociation_enthalpy_kcal_per_mol": 99.4}
{"bond": "C-O", "radicals_formed": "C[O] + N#Cc1ccc2cccc([C]=O)c2c1", "bond_dissociation_enthalpy_kcal_per_mol": 99.1}
{"bond": "C-O", "radicals_formed": "[CH3] + N#Cc1ccc2cccc(C([O])=O)c2c1", "bond_dissociation_enthalpy_kcal_per_mol": 87.6}

COC(=O)c1cccc2ccc(C(C)(C)C)cc12:

{"bond": "C-H", "radicals_formed": "COC(=O)c1c[c]cc2ccc(C(C)(C)C)cc12 + [H]", "bond_dissociation_enthalpy_kcal_per_mol": 113.1}
{"bond": "C-H", "radicals_formed": "COC(=O)c1cc[c]c2ccc(C(C)(C)C)cc12 + [H]", "bond_dissociation_enthalpy_kcal_per_mol": 112.9}
{"bond": "C-H", "radicals_formed": "COC(=O)c1[c]ccc2ccc(C(C)(C)C)cc12 + [H]", "bond_dissociation_enthalpy_kcal_per_mol": 112.8}
{"bond": "C-H", "radicals_formed": "COC(=O)c1cccc2[c]cc(C(C)(C)C)cc12 + [H]", "bond_dissociation_enthalpy_kcal_per_mol": 112.8}
{"bond": "C-H", "radicals_formed": "COC(=O)c1cccc2c[c]c(C(C)(C)C)cc12 + [H]", "bond_dissociation_enthalpy_kcal_per_mol": 111.4}
{"bond": "C-H", "radicals_formed": "COC(=O)c1cccc2ccc(C(C)(C)C)[c]c12 + [H]", "bond_dissociation_enthalpy_kcal_per_mol": 110.7}
{"bond": "C-C", "radicals_formed": "CO[C]=O + CC(C)(C)c1ccc2ccc[c]c2c1", "bond_dissociation_enthalpy_kcal_per_mol": 105.6}
{"bond": "C-H", "radicals_formed": "[CH2]C(C)(C)c1ccc2cccc(C(=O)OC)c2c1 + [H]", "bond_dissociation_enthalpy_kcal_per_mol": 102.8}
{"bond": "C-C", "radicals_formed": "COC(=O)c1cccc2cc[c]cc12 + C[C](C)C", "bond_dissociation_enthalpy_kcal_per_mol": 99.1}
{"bond": "C-H", "radicals_formed": "[CH2]OC(=O)c1cccc2ccc(C(C)(C)C)cc12 + [H]", "bond_dissociation_enthalpy_kcal_per_mol": 99.0}
{"bond": "C-O", "radicals_formed": "C[O] + CC(C)(C)c1ccc2cccc([C]=O)c2c1", "bond_dissociation_enthalpy_kcal_per_mol": 98.0}
{"bond": "C-O", "radicals_formed": "[CH3] + CC(C)(C)c1ccc2cccc(C([O])=O)c2c1", "bond_dissociation_enthalpy_kcal_per_mol": 85.9}
{"bond": "C-C", "radicals_formed": "COC(=O)c1cccc2ccc([C](C)C)cc12 + [CH3]", "bond_dissociation_enthalpy_kcal_per_mol": 75.1}

COC(=O)c1cccc2ccc(C(C)=O)cc12:

{"bond": "C-H", "radicals_formed": "COC(=O)c1cccc2c[c]c(C(C)=O)cc12 + [H]", "bond_dissociation_enthalpy_kcal_per_mol": 114.0}
{"bond": "C-H", "radicals_formed": "COC(=O)c1cc[c]c2ccc(C(C)=O)cc12 + [H]", "bond_dissociation_enthalpy_kcal_per_mol": 113.2}
{"bond": "C-H", "radicals_formed": "COC(=O)c1c[c]cc2ccc(C(C)=O)cc12 + [H]", "bond_dissociation_enthalpy_kcal_per_mol": 113.2}
{"bond": "C-H", "radicals_formed": "COC(=O)c1[c]ccc2ccc(C(C)=O)cc12 + [H]", "bond_dissociation_enthalpy_kcal_per_mol": 113.1}
{"bond": "C-H", "radicals_formed": "COC(=O)c1cccc2[c]cc(C(C)=O)cc12 + [H]", "bond_dissociation_enthalpy_kcal_per_mol": 113.0}
{"bond": "C-H", "radicals_formed": "COC(=O)c1cccc2ccc(C(C)=O)[c]c12 + [H]", "bond_dissociation_enthalpy_kcal_per_mol": 111.1}
{"bond": "C-C", "radicals_formed": "CO[C]=O + CC(=O)c1ccc2ccc[c]c2c1", "bond_dissociation_enthalpy_kcal_per_mol": 106.0}
{"bond": "C-H", "radicals_formed": "[CH2]OC(=O)c1cccc2ccc(C(C)=O)cc12 + [H]", "bond_dissociation_enthalpy_kcal_per_mol": 99.2}
{"bond": "C-C", "radicals_formed": "COC(=O)c1cccc2cc[c]cc12 + C[C]=O", "bond_dissociation_enthalpy_kcal_per_mol": 98.7}
{"bond": "C-O", "radicals_formed": "C[O] + CC(=O)c1ccc2cccc([C]=O)c2c1", "bond_dissociation_enthalpy_kcal_per_mol": 98.7}
{"bond": "C-H", "radicals_formed": "[CH2]C(=O)c1ccc2cccc(C(=O)OC)c2c1 + [H]", "bond_dissociation_enthalpy_kcal_per_mol": 96.5}
{"bond": "C-O", "radicals_formed": "[CH3] + CC(=O)c1ccc2cccc(C([O])=O)c2c1", "bond_dissociation_enthalpy_kcal_per_mol": 86.9}
{"bond": "C-C", "radicals_formed": "COC(=O)c1cccc2ccc([C]=O)cc12 + [CH3]", "bond_dissociation_enthalpy_kcal_per_mol": 85.8}

COC(=O)c1cccc2ccc(C(C)C)cc12:

{"bond": "C-H", "radicals_formed": "COC(=O)c1c[c]cc2ccc(C(C)C)cc12 + [H]", "bond_dissociation_enthalpy_kcal_per_mol": 113.1}
{"bond": "C-H", "radicals_formed": "COC(=O)c1cc[c]c2ccc(C(C)C)cc12 + [H]", "bond_dissociation_enthalpy_kcal_per_mol": 112.9}
{"bond": "C-H", "radicals_formed": "COC(=O)c1[c]ccc2ccc(C(C)C)cc12 + [H]", "bond_dissociation_enthalpy_kcal_per_mol": 112.8}
{"bond": "C-H", "radicals_formed": "COC(=O)c1cccc2[c]cc(C(C)C)cc12 + [H]", "bond_dissociation_enthalpy_kcal_per_mol": 112.8}
{"bond": "C-H", "radicals_formed": "COC(=O)c1cccc2c[c]c(C(C)C)cc12 + [H]", "bond_dissociation_enthalpy_kcal_per_mol": 112.0}
{"bond": "C-H", "radicals_formed": "COC(=O)c1cccc2ccc(C(C)C)[c]c12 + [H]", "bond_dissociation_enthalpy_kcal_per_mol": 111.6}
{"bond": "C-C", "radicals_formed": "CO[C]=O + CC(C)c1ccc2ccc[c]c2c1", "bond_dissociation_enthalpy_kcal_per_mol": 105.5}
{"bond": "C-H", "radicals_formed": "[CH2]C(C)c1ccc2cccc(C(=O)OC)c2c1 + [H]", "bond_dissociation_enthalpy_kcal_per_mol": 101.6}
{"bond": "C-C", "radicals_formed": "COC(=O)c1cccc2cc[c]cc12 + C[CH]C", "bond_dissociation_enthalpy_kcal_per_mol": 101.2}
{"bond": "C-H", "radicals_formed": "[CH2]OC(=O)c1cccc2ccc(C(C)C)cc12 + [H]", "bond_dissociation_enthalpy_kcal_per_mol": 99.0}
{"bond": "C-O", "radicals_formed": "C[O] + CC(C)c1ccc2cccc([C]=O)c2c1", "bond_dissociation_enthalpy_kcal_per_mol": 97.9}
{"bond": "C-O", "radicals_formed": "[CH3] + CC(C)c1ccc2cccc(C([O])=O)c2c1", "bond_dissociation_enthalpy_kcal_per_mol": 85.9}
{"bond": "C-H", "radicals_formed": "COC(=O)c1cccc2ccc([C](C)C)cc12 + [H]", "bond_dissociation_enthalpy_kcal_per_mol": 85.7}
{"bond": "C-C", "radicals_formed": "C[CH]c1ccc2cccc(C(=O)OC)c2c1 + [CH3]", "bond_dissociation_enthalpy_kcal_per_mol": 75.3}

COC(=O)c1cccc2ccc(C(F)(F)F)cc12:

{"bond": "C-F", "radicals_formed": "COC(=O)c1cccc2ccc([C](F)F)cc12 + [F]", "bond_dissociation_enthalpy_kcal_per_mol": 117.9}
{"bond": "C-H", "radicals_formed": "COC(=O)c1cccc2c[c]c(C(F)(F)F)cc12 + [H]", "bond_dissociation_enthalpy_kcal_per_mol": 114.3}
{"bond": "C-H", "radicals_formed": "COC(=O)c1cccc2ccc(C(F)(F)F)[c]c12 + [H]", "bond_dissociation_enthalpy_kcal_per_mol": 113.7}
{"bond": "C-H", "radicals_formed": "COC(=O)c1cccc2[c]cc(C(F)(F)F)cc12 + [H]", "bond_dissociation_enthalpy_kcal_per_mol": 113.6}
{"bond": "C-H", "radicals_formed": "COC(=O)c1cc[c]c2ccc(C(F)(F)F)cc12 + [H]", "bond_dissociation_enthalpy_kcal_per_mol": 113.3}
{"bond": "C-H", "radicals_formed": "COC(=O)c1c[c]cc2ccc(C(F)(F)F)cc12 + [H]", "bond_dissociation_enthalpy_kcal_per_mol": 113.3}
{"bond": "C-H", "radicals_formed": "COC(=O)c1[c]ccc2ccc(C(F)(F)F)cc12 + [H]", "bond_dissociation_enthalpy_kcal_per_mol": 113.2}
{"bond": "C-C", "radicals_formed": "COC(=O)c1cccc2cc[c]cc12 + F[C](F)F", "bond_dissociation_enthalpy_kcal_per_mol": 110.5}
{"bond": "C-C", "radicals_formed": "CO[C]=O + FC(F)(F)c1ccc2ccc[c]c2c1", "bond_dissociation_enthalpy_kcal_per_mol": 105.4}
{"bond": "C-H", "radicals_formed": "[CH2]OC(=O)c1cccc2ccc(C(F)(F)F)cc12 + [H]", "bond_dissociation_enthalpy_kcal_per_mol": 99.4}
{"bond": "C-O", "radicals_formed": "C[O] + O=[C]c1cccc2ccc(C(F)(F)F)cc12", "bond_dissociation_enthalpy_kcal_per_mol": 98.9}
{"bond": "C-O", "radicals_formed": "[CH3] + [O]C(=O)c1cccc2ccc(C(F)(F)F)cc12", "bond_dissociation_enthalpy_kcal_per_mol": 87.2}

COC(=O)c1cccc2ccc(C(N)=O)cc12:

{"bond": "C-H", "radicals_formed": "COC(=O)c1cc[c]c2ccc(C(N)=O)cc12 + [H]", "bond_dissociation_enthalpy_kcal_per_mol": 113.2}
{"bond": "C-H", "radicals_formed": "COC(=O)c1c[c]cc2ccc(C(N)=O)cc12 + [H]", "bond_dissociation_enthalpy_kcal_per_mol": 113.2}
{"bond": "C-H", "radicals_formed": "COC(=O)c1cccc2c[c]c(C(N)=O)cc12 + [H]", "bond_dissociation_enthalpy_kcal_per_mol": 113.2}
{"bond": "C-H", "radicals_formed": "COC(=O)c1cccc2[c]cc(C(N)=O)cc12 + [H]", "bond_dissociation_enthalpy_kcal_per_mol": 113.2}
{"bond": "C-H", "radicals_formed": "COC(=O)c1[c]ccc2ccc(C(N)=O)cc12 + [H]", "bond_dissociation_enthalpy_kcal_per_mol": 113.1}
{"bond": "N-H", "radicals_formed": "COC(=O)c1cccc2ccc(C([NH])=O)cc12 + [H]", "bond_dissociation_enthalpy_kcal_per_mol": 111.5}
{"bond": "C-H", "radicals_formed": "COC(=O)c1cccc2ccc(C(N)=O)[c]c12 + [H]", "bond_dissociation_enthalpy_kcal_per_mol": 109.4}
{"bond": "C-C", "radicals_formed": "CO[C]=O + NC(=O)c1ccc2ccc[c]c2c1", "bond_dissociation_enthalpy_kcal_per_mol": 106.4}
{"bond": "C-C", "radicals_formed": "COC(=O)c1cccc2cc[c]cc12 + N[C]=O", "bond_dissociation_enthalpy_kcal_per_mol": 101.7}
{"bond": "C-H", "radicals_formed": "[CH2]OC(=O)c1cccc2ccc(C(N)=O)cc12 + [H]", "bond_dissociation_enthalpy_kcal_per_mol": 99.2}
{"bond": "C-N", "radicals_formed": "COC(=O)c1cccc2ccc([C]=O)cc12 + [NH2]", "bond_dissociation_enthalpy_kcal_per_mol": 99.1}
{"bond": "C-O", "radicals_formed": "C[O] + NC(=O)c1ccc2cccc([C]=O)c2c1", "bond_dissociation_enthalpy_kcal_per_mol": 98.9}
{"bond": "C-O", "radicals_formed": "[CH3] + NC(=O)c1ccc2cccc(C([O])=O)c2c1", "bond_dissociation_enthalpy_kcal_per_mol": 87.1}